Enthalpies of isomers of C13H17NO, computed (gas phase, 298.15 K, from a machine-learned potential, ±0.011 eV):

isomer	ΔH relative to the lowest isomer listed (eV)
C=CC/C(=N\CCc1ccccc1)OC	0.000
C=CC/C(=N/CCc1ccccc1)OC	0.244